**Geometry, computed (isolated molecules, Å, at the energy minimum)**

53
C19H30O2S2
H 4.107 0.520 2.129
H -2.733 -0.325 -3.584
H -4.126 0.312 -0.328
C -1.278 0.033 -0.945
C 5.395 0.884 0.430
C 3.650 2.460 1.366
H 1.070 -1.204 -0.228
H -1.358 1.333 -2.668
C -4.460 -3.029 0.151
C 2.965 0.313 0.357
C -2.039 0.903 -1.932
C 4.056 1.000 1.148
H -5.708 -0.952 -2.020
H 2.690 2.519 1.877
C 0.714 -0.420 0.442
H -4.995 -3.659 0.859
H -0.975 -0.872 -1.488
C -4.916 -1.674 -2.229
C -3.631 -0.665 -0.309
O 1.864 0.145 1.109
C 6.536 1.534 1.205
H 6.657 1.043 2.173
H 5.618 -0.168 0.252
C 6.311 3.021 1.430
H 7.467 1.397 0.651
O 3.049 -0.021 -0.798
C -2.197 -0.404 0.208
C -3.576 -1.126 -1.769
C -4.496 -1.570 0.580
H -3.436 -3.395 0.084
H -1.300 -2.369 0.283
H -4.911 -1.865 -3.302
H -0.241 1.494 0.266
S 4.826 3.349 2.406
C -0.003 0.641 -0.377
H -0.372 -0.231 2.265
H 5.303 1.349 -0.554
H -2.848 -1.939 -1.859
H -2.264 0.440 0.906
H -2.097 -1.914 1.781
H 0.654 0.989 -1.176
C -3.118 0.056 -2.636
S -5.301 -3.268 -1.444
H -4.183 -1.480 1.623
H 0.378 -1.805 2.038
H -3.985 0.677 -2.874
H 6.232 3.548 0.477
C -0.166 -1.011 1.526
H 7.132 3.464 1.991
H 3.560 2.968 0.403
H -2.493 1.741 -1.397
H -5.534 -1.235 0.540
C -1.490 -1.531 0.961

Structure: O=C(O[C@H]1CC[C@H]2[C@@H](CC[C@@H]3CSCC[C@H]32)C1)[C@H]1CCCSC1